A relaxed molecule: computed positions (Å); atoms in the order of the SMILES, hydrogens last

Positions:
F1 3.444 2.434 2.359
C2 2.158 2.303 2.706
F3 1.649 3.542 2.777
F4 2.128 1.802 3.946
C5 1.399 1.449 1.736
C6 0.301 0.717 2.173
C7 -0.427 -0.040 1.266
C8 -0.062 -0.069 -0.081
C9 -0.837 -0.884 -1.046
N10 -0.425 -0.880 -2.320
C11 -1.128 -1.617 -3.176
C12 -2.234 -2.358 -2.786
C13 -2.574 -2.292 -1.444
N14 -1.886 -1.563 -0.568
C15 1.042 0.671 -0.509
C16 1.770 1.429 0.395
H17 0.021 0.733 3.216
H18 -1.279 -0.616 1.590
H19 -0.790 -1.611 -4.204
H20 -2.797 -2.953 -3.488
H21 -3.422 -2.838 -1.052
H22 1.319 0.642 -1.552
H23 2.627 1.997 0.063

Bonds of each atom but hydrogen, with their lengths:
F1: C2 1.338
C2: F1 1.338, F3 1.341, F4 1.338, C5 1.499
F3: C2 1.341
F4: C2 1.338
C5: C2 1.499, C6 1.390, C16 1.392
C6: C5 1.390, C7 1.388, H17 1.080
C7: C6 1.388, C8 1.396, H18 1.078
C8: C7 1.396, C9 1.482, C15 1.396
C9: C8 1.482, N10 1.339, N14 1.338
N10: C9 1.339, C11 1.330
C11: N10 1.330, C12 1.387, H19 1.082
C12: C11 1.387, C13 1.386, H20 1.079
C13: C12 1.386, N14 1.331, H21 1.082
N14: C9 1.338, C13 1.331
C15: C8 1.396, C16 1.386, H22 1.080
C16: C5 1.392, C15 1.386, H23 1.080

Aromatic bonds: C5:C6, C5:C16, C6:C7, C7:C8, C8:C15, C9:N10, C9:N14, N10:C11, C11:C12, C12:C13, C13:N14, C15:C16

SMILES: FC(F)(F)c1ccc(-c2ncccn2)cc1